# Computed geometry (gas phase, Å, at the energy minimum)

## C#CC/N=C/CN(C)C, C7H12N2

Rotational constants (GHz): 3.862, 0.680, 0.600

21
C7H12N2
C 1.3075 0.2874 0.1997
H -5.0625 0.1634 1.0435
C 0.3954 -1.8135 -0.4845
H -0.6012 -1.3763 -0.4912
C -3.1533 1.3547 0.7803
H -1.8822 2.4898 -0.4415
N 1.3943 -0.7952 -0.7678
H 2.9735 -1.8159 0.2291
C -4.1688 0.7216 0.9166
H 0.5552 -2.2829 0.4982
H 2.1657 0.9455 0.0431
C 2.7215 -1.3826 -0.7511
H -0.1063 1.4506 -1.0342
C -1.9217 2.1208 0.5899
C 0.0601 1.0855 -0.0140
H 3.4638 -0.6246 -0.9949
H 2.7782 -2.1735 -1.4971
H 1.3327 -0.0663 1.2403
H 0.4400 -2.5860 -1.2499
H -1.9370 2.9846 1.2552
N -0.7548 1.3131 0.9302

## C#CC/N=C\CN(C)C, C7H12N2

Rotational constants (GHz): 2.819, 0.904, 0.751

21
C7H12N2
C -1.6556 -2.1248 -1.1333
H 1.3280 1.9743 -0.8534
H 0.4447 -0.6785 -0.0254
H 2.2319 2.4359 0.5909
C -2.2024 -2.8175 -0.3128
H 0.0815 -1.4084 -2.0599
C 1.0738 0.7396 2.2313
H 1.6308 1.5384 2.7179
C -0.1872 0.1683 0.2875
H -0.9165 -0.2341 0.9949
N -1.3328 0.1613 -1.9428
H -1.2001 1.7935 -0.7757
H -2.6874 -3.4350 0.4016
H -1.3182 -1.5516 -3.1120
H 2.4031 0.7967 -0.0733
C -0.9441 0.7406 -0.8801
N 0.5839 1.2060 0.9473
C 1.6952 1.6209 0.1089
H 0.2345 0.4661 2.8681
C -1.0006 -1.2583 -2.1140
H 1.7376 -0.1334 2.1343

## NC[C@@]1(C(N)=O)C[C@@H]2CCCC[C@@H]2O1, C10H18N2O2

Rotational constants (GHz): 1.185, 0.530, 0.488

32
C10H18N2O2
H 0.0126 -0.0640 2.2240
H -2.5554 -2.4279 -1.2643
N 1.9609 3.0275 0.5504
H -2.1627 -0.9999 2.1954
H -2.3218 0.6790 1.7072
C 2.2010 1.6044 0.6937
C 1.5729 -0.8005 0.1773
H -0.4497 -1.1481 -1.4707
C -0.5546 -1.8848 -0.6692
C 0.2242 -1.4102 0.5575
O -0.0968 0.8897 0.3984
O 2.3689 0.9449 -2.1644
N 0.1712 1.4976 -2.1026
H 2.1756 3.3292 -0.3910
C -2.0366 -2.0750 -0.3725
H 0.9839 3.2297 0.7191
H -0.1056 -2.8093 -1.0359
C -1.9488 -0.2949 1.3874
H 2.0281 -1.2612 -0.6970
H 2.2810 -0.8751 1.0044
C 1.3185 1.0453 -1.5547
H -3.7126 -0.8821 0.3052
H 0.3364 -2.2346 1.2646
H -0.6503 1.5710 -1.5321
H -2.5406 -0.0084 -0.6648
H 0.1735 1.7806 -3.0645
H 2.1190 1.3388 1.7500
C -0.4438 -0.2185 1.2383
C -2.6449 -0.7659 0.1165
H 3.2172 1.3801 0.3719
C 1.2443 0.6862 -0.0740
H -2.1651 -2.8437 0.3963

## OB(O)c1ccc2c(ccc3ncccc32)n1, C12H9BN2O2

Rotational constants (GHz): 1.447, 0.253, 0.216

26
C12H9BN2O2
C -0.1184 0.2420 -0.2390
C -1.5016 0.6977 -2.2879
H 2.3672 -0.7281 3.5776
C -2.5684 -1.1754 -3.3219
C 1.5141 0.8664 1.8987
C 0.3430 -0.7187 0.6880
H 1.4405 2.8964 1.1896
H 3.4271 2.4053 4.1987
B 2.4379 1.1154 3.1491
H -0.0208 2.3489 -0.7298
N 1.1404 -0.4028 1.7328
H -2.7241 0.8524 -4.0413
C -1.3140 -1.5472 -1.4448
H -1.1137 -3.5241 -0.6171
C -0.9745 -0.1823 -1.3263
O 2.8757 2.3744 3.4141
H -3.1921 -1.5891 -4.1044
N -2.0999 -2.0328 -2.4355
O 2.7778 0.0681 3.9376
C -0.0311 -2.0948 0.5389
C -0.8223 -2.4922 -0.4851
C -2.3021 0.2021 -3.2894
C 0.2935 1.5720 -0.0476
C 1.1064 1.8834 1.0168
H 0.3461 -2.7924 1.2729
H -1.2869 1.7554 -2.2448

## NCCSCC1CC1, C6H13NS

Rotational constants (GHz): 3.415, 0.789, 0.745

21
C6H13NS
H 1.3542 -0.7032 2.8188
S -0.6752 1.0498 -0.6718
H -1.7593 -1.3708 -1.4882
C 0.0048 -1.0277 -2.4226
H 0.6589 -1.4720 -1.6711
H -0.6420 0.9474 -3.0107
H 0.4123 2.0975 1.9099
C -0.6184 0.3124 2.6948
C -0.0028 0.4905 -2.2533
C 0.8497 0.2322 3.0114
H 1.5960 0.8401 0.0601
H -1.0912 -0.5679 2.2841
C 0.6378 0.4862 0.4446
H 1.0017 0.9010 -2.3744
H -1.8817 -1.3759 -3.1033
H 0.6583 -0.6043 0.4721
C 0.3769 1.0203 1.8223
H 0.4436 -1.2666 -3.3929
H -1.2456 0.9078 3.3394
N -1.2941 -1.6758 -2.3355
H 1.2162 0.7790 3.8664

## C=C[C@@H]1CN[C@](O)(NN)C1, C6H13N3O

Rotational constants (GHz): 2.880, 0.783, 0.748

23
C6H13N3O
H -0.1891 0.0693 -2.1641
C -1.2849 -0.2245 -0.3677
H 1.3886 -2.3867 -0.7320
C 0.9787 0.4775 -0.4102
H 1.0268 1.2791 0.3278
H -2.1752 -0.5405 -0.9088
C -1.8636 2.5920 -1.1556
H -0.8079 -1.9192 0.7549
H 0.6734 -1.6959 3.3953
N 1.0071 -0.6587 1.7409
C 0.8579 -0.8733 0.3137
C -0.3263 0.5984 -1.2165
N 0.8389 -1.9027 2.4219
H -2.6283 2.0628 -0.6040
H 1.9393 -0.2844 1.8969
H 0.0093 2.5895 -2.0686
H -2.0646 3.6220 -1.4116
H 1.6705 -2.4761 2.3378
O 1.8391 -1.8157 -0.1047
H -1.5900 0.3494 0.5151
N -0.4541 -1.3759 -0.0229
C -0.7195 2.0091 -1.5118
H 1.8737 0.5046 -1.0259